## Geometry, calculated (gas phase, Å, at the energy minimum)

49
C16H29O2PS
H 1.268 1.317 1.784
H 1.553 -0.325 2.388
H 3.223 1.004 0.218
H 1.881 2.283 -0.838
H 0.019 0.830 0.101
C -0.984 -2.720 -0.890
H 3.984 3.509 3.304
H -4.997 -2.369 -0.132
H 1.898 0.430 5.018
C 2.696 0.141 0.643
C 2.035 0.556 1.954
C 2.171 1.406 4.621
C -0.371 -0.184 -1.741
H -3.824 -1.104 0.218
H -2.452 2.620 -2.075
H -0.438 -2.943 0.025
H 2.703 1.950 5.401
H 1.567 1.558 -2.413
H -4.975 -0.886 -1.096
O -2.705 0.034 -2.394
C -2.365 -1.313 -2.141
C -1.453 0.750 -2.390
H 1.264 1.955 4.363
S -0.173 3.073 -1.688
P 3.269 1.194 3.169
H -2.467 -4.284 -1.343
C -1.262 -1.245 -1.116
H 2.387 3.398 2.534
H 2.275 -0.704 -1.263
C -2.429 -3.309 -0.861
C -3.383 -2.278 -1.556
H -2.753 -3.452 0.171
H -1.934 1.818 -0.591
H -0.413 -3.131 -1.725
C 1.709 -0.403 -0.377
H 0.223 -0.635 -2.544
H 3.858 2.984 1.630
H 1.279 -1.315 0.044
H -1.179 0.990 -3.421
H -1.697 -0.824 -0.202
H -1.951 -1.761 -3.057
C 1.116 1.808 -1.450
O 3.629 -0.910 0.863
C 3.374 2.938 2.605
C 0.582 0.541 -0.792
H -3.956 -2.764 -2.345
C -4.351 -1.618 -0.586
H 4.201 -0.646 1.591
C -1.653 2.035 -1.621

Structure: C[C@@H]1CC[C@@H]2[C@@H]1O[C@H]1CSC[C@H](C[C@H](O)CP(C)C)[C@@H]21

49
C16H29O2PS
H 0.442 2.509 2.130
H -0.939 -1.250 3.217
C 1.596 -2.252 1.773
H 2.225 -4.302 4.536
H -0.835 3.763 -4.150
C -3.520 1.260 -4.957
S 2.103 2.498 0.411
H -0.071 -1.838 0.426
O 2.628 -1.264 1.696
C -0.049 -3.222 3.183
H -1.715 -2.326 2.066
C 0.418 2.332 1.053
H -1.027 -0.273 -0.769
H 1.557 -1.979 3.869
P -2.799 2.414 -3.720
H -0.143 3.138 0.585
H -0.174 -4.135 2.593
C -0.463 0.659 -0.703
C -0.218 0.963 0.777
H 0.706 0.198 2.533
H -2.759 0.620 -5.408
C 1.424 -2.818 3.178
C 0.645 -0.088 1.474
H -2.048 2.110 -0.850
H -1.198 0.976 1.269
H -4.277 0.635 -4.485
O -0.413 2.862 -1.764
H -1.036 0.738 -3.380
H 2.124 -0.352 -0.089
C 2.868 1.104 1.280
H 3.428 -3.569 3.473
H -4.005 1.835 -5.745
H -0.429 -3.424 4.183
C -1.827 1.171 -2.757
C 0.250 -1.562 1.431
H 3.892 1.034 0.917
C 2.088 -0.154 0.989
H 0.481 0.484 -1.227
H 2.292 -4.759 2.833
H 0.506 2.576 -1.777
H -0.895 2.385 -5.270
C -1.231 1.729 -1.471
C -0.753 -2.047 2.492
H 2.888 1.297 2.353
H -2.523 0.366 -2.502
C 2.400 -3.924 3.528
C -1.487 3.153 -4.769
H 1.828 -3.059 1.069
H -1.952 3.788 -5.523

Structure: C[C@@H]1CC[C@@H]2[C@H]1O[C@@H]1CSC[C@@H](C[C@@H](O)CP(C)C)[C@@H]21

49
C16H29O2PS
H -2.270 -0.491 5.917
H 1.237 -1.984 2.695
H 4.169 -0.422 -1.764
H 4.216 0.850 -4.294
H -2.322 0.810 -3.725
H 0.288 1.064 -0.390
H -3.446 1.879 4.761
H -1.833 -2.070 -1.209
H 0.836 -0.533 -3.816
H 3.067 -0.346 -4.895
C -0.575 -1.182 1.114
O 0.772 -1.259 3.118
C -0.262 0.296 -0.944
C -1.259 -0.362 0.019
C -1.424 -0.317 5.252
H -1.789 2.495 4.615
H -0.881 -1.251 5.120
C -1.917 0.210 -2.913
H -1.827 0.440 0.499
H 1.136 0.049 1.568
P -2.046 0.257 3.625
H -1.343 -1.696 1.697
H 0.048 -1.957 0.653
C 0.780 -0.613 -1.616
H -2.882 2.505 3.214
C 1.069 0.109 -2.959
H -1.464 -0.683 -3.349
H -1.302 1.984 -1.876
C 2.554 0.460 -2.962
H 0.216 1.189 3.534
C -2.296 -1.228 -0.689
H -0.706 1.509 2.071
C -0.875 1.020 -2.152
C -0.457 0.735 2.802
C 3.154 -0.644 -2.092
H -0.756 0.417 5.707
H 2.258 -1.671 -0.364
H 3.184 -1.580 -2.657
C 3.158 0.594 -4.347
H 2.648 1.409 -2.427
C 2.155 -0.751 -0.938
S -3.291 -0.287 -1.862
C -2.582 1.948 4.101
O 0.243 1.271 -2.999
C 0.283 -0.390 2.095
H 2.316 0.085 -0.254
H 2.650 1.369 -4.920
H 0.359 -1.603 -1.805
H -2.992 -1.633 0.045

Structure: C[C@@H]1CC[C@@H]2[C@H]1O[C@H]1CSC[C@@H](C[C@H](O)CP(C)C)[C@@H]21

47
C17H24N2O3S
H 0.762 3.183 -0.734
H -2.793 -1.288 0.283
C -0.097 -0.969 0.679
C -2.287 -1.030 -0.657
S 0.945 1.065 2.139
H -1.547 4.504 -0.622
H -1.468 3.238 -1.852
C 2.636 -0.560 -0.796
C -2.495 2.611 -0.056
H -3.861 2.315 -1.702
N 2.564 -3.884 0.704
H 2.201 1.422 -0.505
H 2.140 0.201 3.897
C 1.737 -0.261 2.998
H -0.853 -2.579 -0.515
H -2.546 2.984 0.970
C -1.896 1.193 0.045
H 2.274 -4.860 -2.504
C 2.439 -4.668 -0.361
H 2.532 -0.672 2.380
O -0.312 1.340 2.784
H -0.818 -0.879 1.494
C 1.871 0.413 -0.285
H -0.294 1.093 -1.299
C -0.833 -1.487 -0.562
C -0.386 1.371 -0.244
H -4.245 3.699 -0.670
C 0.576 0.396 0.487
H 3.470 -0.233 -1.408
H -4.588 2.056 -0.122
C -1.426 3.433 -0.776
N 2.620 -2.562 0.542
O -2.479 0.340 -0.933
C 2.532 -2.030 -0.681
C 2.368 -4.184 -1.667
H 0.645 -1.691 1.004
C 2.422 -2.820 -1.832
H 2.372 -2.357 -2.807
H 2.400 -5.726 -0.147
H -0.022 3.232 0.840
H -0.299 -1.223 -1.478
O 1.909 2.122 2.002
C -3.879 2.672 -0.674
H -2.085 0.780 1.038
H -2.786 -1.560 -1.467
C -0.131 2.885 -0.186
H 1.009 -1.024 3.253

Structure: C[C@@H]1CC[C@@H]2[C@@H]1OCCC[C@]2(/C=C\c1cccnn1)S(C)(=O)=O

53
C17H33NSSi
C 1.860 0.578 0.915
C -1.691 0.833 3.715
C 0.484 1.098 0.508
C 1.356 0.591 -1.813
H -1.060 1.510 5.634
C -1.057 -0.610 1.547
H 2.072 0.793 1.962
H -2.448 -0.477 -0.064
C 0.121 0.537 -0.890
H -0.128 -2.500 -4.580
H 1.840 -0.393 -1.828
H 3.164 2.084 -3.340
C 2.397 1.610 -1.366
H -0.652 1.199 -1.299
Si -1.085 -1.486 -2.550
H 1.884 -0.510 0.812
H 0.417 0.793 3.361
H 4.003 0.759 -2.530
H 3.348 2.103 0.504
H -3.117 -2.709 -1.764
H -2.876 0.229 -2.727
H -0.322 2.366 3.027
N -0.399 -0.442 5.375
H -1.533 1.391 1.099
H -2.498 -3.371 -3.276
H -2.484 1.576 3.633
H -1.703 -3.762 -1.754
C -1.424 0.579 5.194
H 3.767 0.519 -0.113
C 2.935 1.217 0.018
H 0.938 -1.217 -4.009
H 0.362 -1.576 -0.578
C -1.565 -1.070 0.196
H 1.051 0.796 -2.842
H -2.504 -0.471 -4.300
C -0.456 -0.897 -0.858
H -0.744 -1.322 5.011
C 3.528 1.730 -2.375
C 0.298 -2.037 -3.687
H -0.209 -0.577 6.358
H 0.573 2.185 0.409
H 4.295 2.423 -2.028
H -1.436 0.746 -3.605
H -2.373 0.337 5.685
H -1.883 -2.113 0.239
C -2.207 -2.965 -2.306
C -2.063 -0.115 -3.368
H 0.929 -2.783 -3.201
S -2.301 -0.689 2.874
H -0.198 -1.219 1.841
H 1.909 2.586 -1.289
C -0.658 0.854 1.490
C -0.455 1.287 2.933

Structure: C[C@@H]1CC[C@H]2[C@@H](C1)[C@H]([Si](C)(C)C)C[C@@H]1S[C@@H](CN)C[C@@H]21

53
C17H33NSSi
H -2.495 -1.377 -2.752
H -1.601 1.727 1.403
C 0.061 -1.173 -1.171
H 0.804 -1.652 2.124
H -0.474 -2.006 -1.630
C 1.429 -1.674 -0.717
H -3.732 -1.007 1.315
C 2.793 0.304 -1.100
C -3.723 -0.052 0.786
Si -2.478 -0.088 -0.615
H 0.465 -0.621 4.335
C -1.504 1.297 4.083
H -0.029 2.225 1.986
C 3.386 -0.583 -2.196
H -0.888 -1.343 0.748
H 4.430 -0.808 -1.977
H 1.303 -2.554 -0.083
H 0.228 1.319 -0.220
H -2.494 1.621 3.758
C -0.797 0.506 2.992
H -4.120 -1.186 -2.096
C 3.315 0.033 -3.589
C -2.420 1.565 -1.489
H -3.028 -2.385 -1.407
C 0.573 0.020 3.457
N 1.936 0.306 -3.978
H 3.554 0.982 -0.710
H -1.408 -0.371 2.752
H 1.997 0.907 -1.536
H -1.697 1.545 -2.307
H 1.446 -0.575 -4.083
C -0.632 1.346 1.730
C -0.746 -0.564 -0.012
H 3.857 0.982 -3.565
H 1.159 0.891 3.772
H -2.140 2.379 -0.820
H 3.098 -1.096 0.478
S 2.479 -2.181 -2.116
H 2.321 -0.993 2.697
C 1.322 -0.716 2.352
H -3.396 1.805 -1.916
H -0.928 2.188 4.339
C 0.067 0.600 0.591
H 1.913 0.771 -4.875
H -1.624 0.703 4.989
C 1.449 0.132 1.084
C 2.247 -0.598 0.001
C -3.079 -1.380 -1.831
H -4.726 0.108 0.385
H -3.531 0.730 1.520
H 2.015 1.033 1.357
H 3.843 -0.624 -4.290
H 0.200 -0.422 -1.954

Structure: C[C@@H]1CC[C@H]2[C@@H]3C[C@H](CN)S[C@@H]3C[C@H]([Si](C)(C)C)[C@H]2C1